Calculated reaction energies (gas phase, 298.15 K, ±1.7 to 4 kJ/mol)

reaction: type | heat of reaction (kJ/mol) | Gibbs energy of reaction (kJ/mol)
- O=[N+]([O-])c1nc(O)sc1[N+](=O)[O-] + O (water) = O=[N+]([O-])c1csc(O)n1 + O[N+](=O)[O-] (nitric acid): reverse of the nitration of the aromatic ring with nitric acid | 65 | 60
- O=[N+]([O-])c1nc(O)sc1Cl + Cl (hydrogen chloride) = O=[N+]([O-])c1csc(O)n1 + ClCl (chlorine): reverse of the chlorination of the aromatic ring | 85 | 83
- Nc1csc(O)n1 + 2 O (water) = O=[N+]([O-])c1csc(O)n1 + 3 [H][H] (hydrogen): reverse of the reduction of the nitro group with hydrogen | 479 | 465
- Cc1cc(N)cc(-c2ccccc2)c1 + FC(F)F (fluoroform) = Nc1cc(-c2ccccc2)cc(C(F)(F)F)c1 + C (methane): reverse of the exchange of groups with methane | -24 | -13
- Nc1cc(C(F)(F)F)cc(-c2ccccc2)c1[N+](=O)[O-] + O (water) = Nc1cc(-c2ccccc2)cc(C(F)(F)F)c1 + O[N+](=O)[O-] (nitric acid): reverse of the nitration of the aromatic ring with nitric acid | 108 | 101
- Nc1cc(-c2ccc([N+](=O)[O-])cc2)cc(C(F)(F)F)c1 + O (water) = Nc1cc(-c2ccccc2)cc(C(F)(F)F)c1 + O[N+](=O)[O-] (nitric acid): reverse of the nitration of the aromatic ring with nitric acid | 127 | 120
- Nc1cc(-c2ccccc2)cc(C(F)(F)F)c1Cl + Cl (hydrogen chloride) = Nc1cc(-c2ccccc2)cc(C(F)(F)F)c1 + ClCl (chlorine): reverse of the chlorination of the aromatic ring | 114 | 110
- N#Cc1ccc(-c2ccc(F)c([N+](=O)[O-])c2)s1 + O (water) = N#Cc1ccc(-c2ccc(F)cc2)s1 + O[N+](=O)[O-] (nitric acid): reverse of the nitration of the aromatic ring with nitric acid | 92 | 86
- N#Cc1ccc(-c2ccc(F)cc2Cl)s1 + Cl (hydrogen chloride) = N#Cc1ccc(-c2ccc(F)cc2)s1 + ClCl (chlorine): reverse of the chlorination of the aromatic ring | 111 | 108
- N#Cc1sc(-c2ccc(F)cc2)cc1[N+](=O)[O-] + O (water) = N#Cc1ccc(-c2ccc(F)cc2)s1 + O[N+](=O)[O-] (nitric acid): reverse of the nitration of the aromatic ring with nitric acid | 98 | 92
- NC(=O)c1ccc(-c2ccc(F)cc2)s1 = N#Cc1ccc(-c2ccc(F)cc2)s1 + O (water): reverse of the addition of water to the C≡N bond | 80 | 33
- CSc1nc(S(C)(=O)=O)oc1[N+](=O)[O-] + O (water) = CSc1coc(S(C)(=O)=O)n1 + O[N+](=O)[O-] (nitric acid): reverse of the nitration of the aromatic ring with nitric acid | 91 | 83
- CSc1coc(S(=O)(=O)CCl)n1 + Cl (hydrogen chloride) = CSc1coc(S(C)(=O)=O)n1 + ClCl (chlorine): reverse of the chlorination of a saturated carbon | 92 | 88
- CSc1nc(S(C)(=O)=O)oc1Cl + Cl (hydrogen chloride) = CSc1coc(S(C)(=O)=O)n1 + ClCl (chlorine): reverse of the chlorination of the aromatic ring | 103 | 101
- CS(=O)(=O)c1nc(SCCl)co1 + Cl (hydrogen chloride) = CSc1coc(S(C)(=O)=O)n1 + ClCl (chlorine): reverse of the chlorination of a saturated carbon | 111 | 106
- CC(O)CS + CN(C)C (trimethylamine) = CN(C)CC(O)CS + C (methane): reverse of the exchange of groups with methane | -19 | -13
- CN(C)C=CCS + O (water) = CN(C)CC(O)CS: reverse of the loss of water | -36 | 15
- CN(C)CC(O)(Cl)CS + Cl (hydrogen chloride) = CN(C)CC(O)CS + ClCl (chlorine): reverse of the chlorination of a saturated carbon | 142 | 138
- CN(C)CC(=O)CS + [H][H] (hydrogen) = CN(C)CC(O)CS: reverse of the loss of hydrogen from the alcohol | -75 | -37
- CC1CCCCN1 + FCF = FC(F)C1CCCCN1 + C (methane): reverse of the exchange of groups with methane | -33 | -25
- FC(F)C1CCCC(Cl)N1 + Cl (hydrogen chloride) = FC(F)C1CCCCN1 + ClCl (chlorine): reverse of the chlorination of a saturated carbon | 155 | 152
- FC(F)C1CCC(Cl)CN1 + Cl (hydrogen chloride) = FC(F)C1CCCCN1 + ClCl (chlorine): reverse of the chlorination of a saturated carbon | 136 | 134
- O=CCCCl + Cl (hydrogen chloride) = CCC=O (propanal) + ClCl (chlorine): reverse of the chlorination of a saturated carbon | 115 | 113
- CCC(O)O = CCC=O (propanal) + O (water): reverse of the hydration of the carbonyl group | 28 | -19
- CC (ethane) + CC=O (acetaldehyde) = CCC=O (propanal) + C (methane): reverse of the exchange of groups with methane | -12 | -9
- CCC=NC + O (water) = CCC=O (propanal) + CN (methylamine): reverse of the imine formation with methylamine | 17 | 12
- Fc1cc(Cl)nc(Br)c1 + Cl (hydrogen chloride) = Fc1ccnc(Br)c1 + ClCl (chlorine): reverse of the chlorination of the aromatic ring | 122 | 120
- O=[N+]([O-])c1cnc(Br)cc1F + O (water) = Fc1ccnc(Br)c1 + O[N+](=O)[O-] (nitric acid): reverse of the nitration of the aromatic ring with nitric acid | 85 | 79
- Fc1ccnc(Cl)c1 + Br (hydrogen bromide) = Fc1ccnc(Br)c1 + Cl (hydrogen chloride): reverse of the exchange of bromine for chlorine | -2 | -2
- O=[N+]([O-])c1cc(F)cc(Br)n1 + O (water) = Fc1ccnc(Br)c1 + O[N+](=O)[O-] (nitric acid): reverse of the nitration of the aromatic ring with nitric acid | 108 | 102